Calculated conformers of C=CCC(=O)/C=C\CO (gas phase, atoms numbered as in the SMILES, hydrogens last, machine-learned potential, ±0.004 eV):

conformer: shape | ΔE (eV)
1: C1-C2-C3-C4 117°; C2-C3-C4-O5 103°; C3-C4-C6-C7 -161°; C6-C7-C8-O9 -71°; C7-C8-O9-H19 70°; hydrogen bond O9-H···O5 1.98 Å | 0.000
2: C1-C2-C3-C4 -129°; C2-C3-C4-O5 -8°; C3-C4-C6-C7 -163°; C6-C7-C8-O9 -68°; C7-C8-O9-H19 71°; hydrogen bond O9-H···O5 1.96 Å | 0.001
3: C1-C2-C3-C4 13°; C2-C3-C4-O5 -105°; C3-C4-C6-C7 169°; C6-C7-C8-O9 63°; C7-C8-O9-H19 -71°; hydrogen bond O9-H···O5 1.92 Å | 0.033
4: C1-C2-C3-C4 -14°; C2-C3-C4-O5 109°; C3-C4-C6-C7 166°; C6-C7-C8-O9 67°; C7-C8-O9-H19 -70°; hydrogen bond O9-H···O5 1.94 Å | 0.040
5: C1-C2-C3-C4 -127°; C2-C3-C4-O5 -52°; C3-C4-C6-C7 175°; C6-C7-C8-O9 -176°; C7-C8-O9-H19 180° | 0.076